Bond strengths, computed (isolated molecules, 298.15 K, from a machine-learned potential, ±2 kJ/mol)

C=CC(OC=CCOC)C(=O)OC

| bond | radicals formed | bond dissociation enthalpy (kJ/mol) |
| --- | --- | --- |
| C-C | vinyl radical, [CH]=C + COCC=CO[CH]C(=O)OC | 380 |
| C-O | C=C[CH]C(=O)OC + COCC=C[O] | 181 |
| C-O | C=CC([O])C(=O)OC + [CH]=CCOC | 431 |
| C-C | [CH]=COC(C=C)C(=O)OC + [CH2]OC | 418 |
| C-O | [CH2]C=COC(C=C)C(=O)OC + methoxy radical, C[O] | 301 |
| C-O | C=CC(OC=CC[O])C(=O)OC + methyl radical, [CH3] | 353 |
| C-C | C=C[CH]OC=CCOC + CO[C]=O | 309 |
| C-O | C=CC([C]=O)OC=CCOC + methoxy radical, C[O] | 417 |
| C-O | C=CC(OC=CCOC)C([O])=O + methyl radical, [CH3] | 373 |
| C-H | [CH]=CC(OC=CCOC)C(=O)OC + hydrogen atom, [H] | 469 |
| C-H | C=[C]C(OC=CCOC)C(=O)OC + hydrogen atom, [H] | 466 |
| C-H | C=C[C](OC=CCOC)C(=O)OC + hydrogen atom, [H] | 333 |
| C-H | C=CC(O[C]=CCOC)C(=O)OC + hydrogen atom, [H] | 459 |
| C-H | C=CC(OC=[C]COC)C(=O)OC + hydrogen atom, [H] | 460 |
| C-H | C=CC(OC=C[CH]OC)C(=O)OC + hydrogen atom, [H] | 349 |
| C-H | [CH2]OCC=COC(C=C)C(=O)OC + hydrogen atom, [H] | 402 |
| C-H | [CH2]OC(=O)C(C=C)OC=CCOC + hydrogen atom, [H] | 420 |

CC(=O)ONCc1ccc(C(F)(F)F)cc1

| bond | radicals formed | bond dissociation enthalpy (kJ/mol) |
| --- | --- | --- |
| C-C | methyl radical, [CH3] + O=[C]ONCc1ccc(C(F)(F)F)cc1 | 399 |
| C-O | acetyl radical, C[C]=O + [O]NCc1ccc(C(F)(F)F)cc1 | 294 |
| N-O | CC([O])=O + [NH]Cc1ccc(C(F)(F)F)cc1 | 240 |
| C-N | CC(=O)O[NH] + [CH2]c1ccc(C(F)(F)F)cc1 | 264 |
| C-C | [CH2]NOC(C)=O + FC(F)(F)c1cc[c]cc1 | 417 |
| C-C | CC(=O)ONCc1cc[c]cc1 + F[C](F)F | 463 |
| C-F | CC(=O)ONCc1ccc([C](F)F)cc1 + fluorine atom, [F] | 498 |
| C-H | [CH2]C(=O)ONCc1ccc(C(F)(F)F)cc1 + hydrogen atom, [H] | 414 |
| N-H | CC(=O)O[N]Cc1ccc(C(F)(F)F)cc1 + hydrogen atom, [H] | 371 |
| C-H | CC(=O)ON[CH]c1ccc(C(F)(F)F)cc1 + hydrogen atom, [H] | 358 |
| C-H | CC(=O)ONCc1[c]cc(C(F)(F)F)cc1 + hydrogen atom, [H] | 475 |
| C-H | CC(=O)ONCc1c[c]c(C(F)(F)F)cc1 + hydrogen atom, [H] | 477 |

CC(C)(C)c1cc(CN)no1

| bond | radicals formed | bond dissociation enthalpy (kJ/mol) |
| --- | --- | --- |
| C-C | methyl radical, [CH3] + C[C](C)c1cc(CN)no1 | 315 |
| C-C | tert-butyl radical, C[C](C)C + NCc1c[c]on1 | 455 |
| C-C | CC(C)(C)c1c[c]no1 + [CH2]N | 422 |
| C-N | [CH2]c1cc(C(C)(C)C)on1 + amino radical, [NH2] | 319 |
| C-H | [CH2]C(C)(C)c1cc(CN)no1 + hydrogen atom, [H] | 431 |
| C-H | CC(C)(C)c1[c]c(CN)no1 + hydrogen atom, [H] | 508 |
| C-H | CC(C)(C)c1cc([CH]N)no1 + hydrogen atom, [H] | 349 |
| N-H | CC(C)(C)c1cc(C[NH])no1 + hydrogen atom, [H] | 421 |